Proton affinities (computed, gas phase, 298.15 K, machine-learned potential, ±2 kJ/mol)

O=CCCCc1ccc(C(F)(F)F)cc1:

ion formed,atom,proton affinity (kJ/mol)
[OH+]=CCCCc1ccc(C(F)(F)F)cc1,O,814

C#CCCOC(=O)CCC(C)=O:

ion formed,atom,proton affinity (kJ/mol)
C#CCCOC(=[OH+])CCC(C)=O,O,902

CS(=O)(=O)C(=O)CCC(=O)O:

ion formed,atom,proton affinity (kJ/mol)
CS(=O)(=O)C(=O)CCC(O)=[OH+],O,843
CS(=O)(=[OH+])C(=O)CCC(=O)O,O,841